# Isomers, computed (isolated molecules, 298.15 K)

## C15H21N3O2S2 (±0.3 kcal/mol)

isomer: ΔH relative to the lowest isomer listed (kcal/mol)
- O=C([C@@H]1CCc2snnc2OC1)[C@]12NCCCC[C@H]1CCS2: 0.0
- O=C([C@@H]1CCc2snnc2OC1)[C@@]12NCCCC[C@@H]1CCS2: 1.6
- O=C([C@@H]1CCc2snnc2OC1)[C@@]12NCCCC[C@H]1CCS2: 3.3
- O=C([C@@H]1CCc2snnc2OC1)[C@]12NCCCC[C@@H]1CCS2: 4.3

## C6H13NO2 (±0.19 kcal/mol)

- COC[C@@H](O)/C=C/CN: 0.0
- COC[C@@H](O)/C=C\CN: 1.0

## C6H10NO2P (±0.5 kcal/mol)

- CP(C)C[C@@H](C#N)C(=O)O: 0.0
- CP(C)CC(=C=O)C(N)=O: 7.8
- CP(C)[C@@H]1C(=O)N[C@H]1C=O: 18.0
- CP(C)CC(=O)/N=C/C=O: 22.9
- CP(C)c1cc(CO)no1: 41.6
- CP(C)CC=C=C[N+](=O)[O-]: 104.9

## C11H18ClN5O3 (±0.3 kcal/mol)

- N[C@@H]1[C@@H](N[C@@H](O)c2ncn[nH]2)[C@]2(Cl)CCO[C@H]2C[C@@H]1O: 0.0
- N[C@@H]1[C@@H](O)C[C@H]2OCC[C@@]2(Cl)[C@H]1N[C@@H](O)c1ncn[nH]1: 1.3
- N[C@@H]1[C@@H](O)C[C@H]2OCC[C@@]2(Cl)[C@H]1N[C@H](O)c1ncn[nH]1: 1.5
- N[C@@H]1[C@@H](N[C@H](O)c2ncn[nH]2)[C@@]2(Cl)CCO[C@@H]2C[C@@H]1O: 7.0

## C8H12O4 (±0.2 kcal/mol)

- O=C1OC[C@@H]([C@@H]2CO2)[C@H]1CCO: 0.0
- O=C1OC[C@@H]([C@H]2CO2)[C@@H]1CCO: 0.7
- O=C1OC[C@@H]([C@@H]2CO2)[C@@H]1CCO: 1.1
- O=C1OC[C@@H]([C@H]2CO2)[C@H]1CCO: 2.5

## C12H21NO2 (±0.2 kcal/mol)

- CO[C@@]1(C(C)=O)C[C@@H]2CCC[C@@H]2N[C@H]1C: 0.0
- CO[C@@]1(C(C)=O)C[C@@H]2CCC[C@H]2N[C@H]1C: 0.1
- CO[C@@]1(C(C)=O)C[C@@H]2CCC[C@H]2N[C@@H]1C: 0.8
- CO[C@@]1(C(C)=O)C[C@H]2CCC[C@@H]2N[C@@H]1C: 1.4

## C9H7NO2 (±0.5 kcal/mol)

- CC(=O)c1cccc2oncc12: 0.0
- C#Cc1cccnc1OC(C)=O: 8.1
- C#Cc1ncccc1C(=O)OC: 16.8

## C11H12BrNO (±0.2 kcal/mol)

- CC(=O)NC/C=C/c1cccc(Br)c1: 0.0
- CC(=O)NC/C=C\c1cccc(Br)c1: 2.0